# Conformers (computed, isolated molecules, atoms numbered as in the SMILES, hydrogens last, ±0.1 kcal/mol)

## C=CN[C@H](NO)Sc1cc(NC(=O)[C@H](N)C#N)c(C)nn1

conformer: shape | relative energy (kcal/mol)
1: C1-C2-N3-C4 -150°; C2-N3-C4-N5 41°; N3-C4-N5-O6 68°; C4-N5-O6-H28 -113°; N3-C4-S7-C8 -168°; hydrogen bond N5-H···N21 2.18 Å | 0.00
2: C1-C2-N3-C4 -152°; C2-N3-C4-N5 -168°; N3-C4-N5-O6 -49°; C4-N5-O6-H28 -112°; N3-C4-S7-C8 -159°; hydrogen bond N11-H···N15 2.11 Å | 0.38
3: C1-C2-N3-C4 147°; C2-N3-C4-N5 -159°; N3-C4-N5-O6 -72°; C4-N5-O6-H28 122°; N3-C4-S7-C8 -163°; hydrogen bond N5-H···N21 2.26 Å; hydrogen bond N11-H···N15 2.11 Å | 0.45
4: C1-C2-N3-C4 155°; C2-N3-C4-N5 -94°; N3-C4-N5-O6 75°; C4-N5-O6-H28 -112°; N3-C4-S7-C8 -171°; hydrogen bond N5-H···N21 2.16 Å | 1.80
5: C1-C2-N3-C4 153°; C2-N3-C4-N5 61°; N3-C4-N5-O6 75°; C4-N5-O6-H28 -105°; N3-C4-S7-C8 -163°; hydrogen bond N5-H···N21 2.26 Å | 3.92

## C=CN[C@H](NO)Sc1cc(NC(=O)[C@@H](N)C#N)c(C)nn1

1: C1-C2-N3-C4 5°; C2-N3-C4-N5 -162°; N3-C4-N5-O6 59°; C4-N5-O6-H28 124°; N3-C4-S7-C8 54°; hydrogen bond N5-H···N21 2.29 Å | 0.00
2: C1-C2-N3-C4 145°; C2-N3-C4-N5 -167°; N3-C4-N5-O6 59°; C4-N5-O6-H28 117°; N3-C4-S7-C8 -160° | 0.71
3: C1-C2-N3-C4 22°; C2-N3-C4-N5 -84°; N3-C4-N5-O6 178°; C4-N5-O6-H28 50°; N3-C4-S7-C8 -94°; hydrogen bond N11-H···N15 2.12 Å | 1.19
4: C1-C2-N3-C4 -148°; C2-N3-C4-N5 -68°; N3-C4-N5-O6 -179°; C4-N5-O6-H28 -119°; N3-C4-S7-C8 -136° | 2.88

## C[C@H]([C@H]1CCO[C@@H](CN)C1)[C@@]12NCCC[C@@H]1N2

1: C1-C2-C3-C4 58°; O6-C7-C8-N9 -60°; C7-C8-N9-H30 52°; C1-C2-C11-N12 69° | 0.00
2: C1-C2-C3-C4 57°; O6-C7-C8-N9 -63°; C7-C8-N9-H30 58°; C1-C2-C11-N12 65° | 1.27
3: C1-C2-C3-C4 57°; O6-C7-C8-N9 -179°; C7-C8-N9-H30 164°; C1-C2-C11-N12 66° | 2.47
4: C1-C2-C3-C4 -45°; O6-C7-C8-N9 61°; C7-C8-N9-H30 -61°; C1-C2-C11-N12 61° | 2.49
5: C1-C2-C3-C4 -56°; O6-C7-C8-N9 -59°; C7-C8-N9-H30 53°; C1-C2-C11-N12 -171° | 4.07

## CCOC(=N)CF

1: C1-C2-O3-C4 -179°; C2-O3-C4-N5 0°; O3-C4-C6-F7 180° | 0.00
2: C1-C2-O3-C4 -82°; C2-O3-C4-N5 -1°; O3-C4-C6-F7 178° | 0.36
3: C1-C2-O3-C4 176°; C2-O3-C4-N5 4°; O3-C4-C6-F7 52° | 4.79
4: C1-C2-O3-C4 -82°; C2-O3-C4-N5 2°; O3-C4-C6-F7 51° | 5.83